## Reaction enthalpies from bond strengths, computed (gas phase, 298.15 K, bond dissociation enthalpies in kJ/mol, ±1.8 kJ/mol)

ethyl acetate (CCOC(C)=O) + methane (C) -> CCOC + acetaldehyde (CC=O): ΔH 133.3 kJ/mol
  broken: O-C in ethyl acetate (CCOC(C)=O) 418.6, C-H in methane (C) 438.0
  formed: O-C in CCOC 350.4, C-H in acetaldehyde (CC=O) 372.9